## Conformers, computed (isolated molecules, atoms numbered as in the SMILES, hydrogens last, from a machine-learned potential, ±0.1 kcal/mol)

### O=C(Cc1ccc([N+](=O)[O-])cc1)Cc1ccco1

conformer: shape | relative energy (kcal/mol)
- 1: O1-C2-C3-C4 -91°; C2-C3-C4-C5 53°; C6-C7-N8-O9 -179°; O1-C2-C13-C14 133°; C2-C13-C14-C15 -86° | 0.00
- 2: O1-C2-C3-C4 111°; C2-C3-C4-C5 117°; C6-C7-N8-O9 180°; O1-C2-C13-C14 143°; C2-C13-C14-C15 120° | 0.38
- 3: O1-C2-C3-C4 109°; C2-C3-C4-C5 116°; C6-C7-N8-O9 -1°; O1-C2-C13-C14 141°; C2-C13-C14-C15 118° | 0.39
- 4: O1-C2-C3-C4 104°; C2-C3-C4-C5 103°; C6-C7-N8-O9 1°; O1-C2-C13-C14 123°; C2-C13-C14-C15 -89° | 0.70

### O=C(Cc1ccccc1)Cc1ccc(Cl)cc1

- 1: O1-C2-C3-C4 -126°; C2-C3-C4-C5 66°; O1-C2-C10-C11 86°; C2-C10-C11-C12 122° | 0.00
- 2: O1-C2-C3-C4 130°; C2-C3-C4-C5 -70°; O1-C2-C10-C11 -85°; C2-C10-C11-C12 57° | 0.03
- 3: O1-C2-C3-C4 124°; C2-C3-C4-C5 118°; O1-C2-C10-C11 119°; C2-C10-C11-C12 118° | 0.52
- 4: O1-C2-C3-C4 119°; C2-C3-C4-C5 118°; O1-C2-C10-C11 118°; C2-C10-C11-C12 -66° | 0.54

### O=C(Cc1ccccc1)Cc1ccccc1

- 1: O1-C2-C3-C4 86°; C2-C3-C4-C5 122°; O1-C2-C10-C11 -129°; C2-C10-C11-C12 -110° | 0.00
- 2: O1-C2-C3-C4 87°; C2-C3-C4-C5 -56°; O1-C2-C10-C11 -128°; C2-C10-C11-C12 -109° | 0.00
- 3: O1-C2-C3-C4 115°; C2-C3-C4-C5 116°; O1-C2-C10-C11 121°; C2-C10-C11-C12 -61° | 0.02
- 4: O1-C2-C3-C4 121°; C2-C3-C4-C5 121°; O1-C2-C10-C11 126°; C2-C10-C11-C12 115° | 0.03

### O=C(Cc1cccs1)CC(F)(F)F

- 1: O1-C2-C3-C4 -126°; C2-C3-C4-C5 -109°; O1-C2-C9-C10 -110°; C2-C9-C10-F11 -66° | 0.00
- 2: O1-C2-C3-C4 116°; C2-C3-C4-C5 -69°; O1-C2-C9-C10 112°; C2-C9-C10-F11 -53° | 0.34
- 3: O1-C2-C3-C4 113°; C2-C3-C4-C5 -61°; O1-C2-C9-C10 101°; C2-C9-C10-F11 65° | 0.42

### O=C(Cc1ccncc1)CC1CC1

- 1: O1-C2-C3-C4 111°; C2-C3-C4-C5 111°; O1-C2-C10-C11 -53°; C2-C10-C11-C12 -158° | 0.00
- 2: O1-C2-C3-C4 -101°; C2-C3-C4-C5 60°; O1-C2-C10-C11 18°; C2-C10-C11-C12 157° | 0.01
- 3: O1-C2-C3-C4 106°; C2-C3-C4-C5 121°; O1-C2-C10-C11 112°; C2-C10-C11-C12 163° | 0.33
- 4: O1-C2-C3-C4 116°; C2-C3-C4-C5 -64°; O1-C2-C10-C11 124°; C2-C10-C11-C12 -143° | 0.61
- 5: O1-C2-C3-C4 115°; C2-C3-C4-C5 112°; O1-C2-C10-C11 9°; C2-C10-C11-C12 88° | 0.65

### O=C(Cc1ccncc1)CC1CCC1

- 1: O1-C2-C3-C4 101°; C2-C3-C4-C5 117°; O1-C2-C10-C11 -17°; C2-C10-C11-C12 -68° | 0.00
- 2: O1-C2-C3-C4 82°; C2-C3-C4-C5 -55°; O1-C2-C10-C11 -119°; C2-C10-C11-C12 169° | 0.23
- 3: O1-C2-C3-C4 108°; C2-C3-C4-C5 112°; O1-C2-C10-C11 4°; C2-C10-C11-C12 177° | 0.47
- 4: O1-C2-C3-C4 107°; C2-C3-C4-C5 116°; O1-C2-C10-C11 88°; C2-C10-C11-C12 73° | 0.94
- 5: O1-C2-C3-C4 108°; C2-C3-C4-C5 116°; O1-C2-C10-C11 99°; C2-C10-C11-C12 -65° | 1.00